Geometry (computed, isolated molecules, Å, at the energy minimum)

C=C[C@H](O/C=C\P(C)C)c1ccc(Cl)cc1, C13H16ClOP

Rotational constants (GHz): 0.623, 0.222, 0.181

32
C=C[C@H](O/C=C\P(C)C)c1ccc(Cl)cc1 C13H16ClOP
O 0.5451 0.8997 0.5099
C 0.3390 -1.2629 -1.3055
H -1.0543 -0.0389 4.2858
C 1.1061 -0.7945 -3.9446
C -1.0064 0.6106 3.4118
H 1.6238 1.8312 -0.9716
H -3.8218 0.9804 2.7933
H 0.0396 0.7801 3.1626
H -1.4756 1.5664 3.6451
C -3.5794 -0.0453 2.5125
H -0.5915 2.1961 -0.6511
C 1.5093 0.8327 -0.5297
C 2.8205 0.4095 0.0631
H -3.7656 -0.6984 3.3641
H 3.9849 -0.2062 1.6940
C 1.4540 0.1025 -2.9410
H 1.3934 -0.6220 -4.9710
H -2.6831 1.6149 0.4633
H 2.2054 0.1610 2.0582
Cl -0.0815 -3.0405 -4.8529
C -0.6450 1.4510 0.1365
C 1.0803 -0.1262 -1.6208
C -0.0233 -2.1620 -2.2996
C -1.7743 1.1042 0.7557
C 0.3681 -1.9208 -3.6107
H -0.6040 -3.0417 -2.0653
H -4.2347 -0.3585 1.7008
C 3.0127 0.1065 1.3436
H 3.6333 0.3389 -0.6497
H 0.0322 -1.4364 -0.2824
H 2.0198 0.9900 -3.1954
P -1.8270 -0.2215 1.9911

C=C[C@H](O/C=C/P(C)C)c1ccc([N+](=O)[O-])cc1, C13H16NO3P

Rotational constants (GHz): 0.421, 0.234, 0.172

34
C=C[C@H](O/C=C/P(C)C)c1ccc([N+](=O)[O-])cc1 C13H16NO3P
H -1.8644 3.4600 2.6490
C 1.9827 -1.8954 -0.8611
C 0.3767 2.2716 -0.3224
H -3.1234 0.6490 -2.9509
H -0.6799 0.8729 0.8647
H -2.4930 0.4458 -4.6759
O 0.1575 1.8130 -1.5796
H 0.3090 0.2917 3.2728
C -0.7908 -1.6528 -0.7780
P 0.3883 2.5851 2.3807
C -1.0307 0.5666 -3.1678
H -1.1532 3.0212 4.2039
C -0.0123 -0.5888 -1.2292
H 3.0540 -2.0175 -0.8787
H -1.8683 -1.5549 -0.7491
C 1.0116 1.1260 3.3101
H 1.1725 1.4051 4.3514
C -1.2697 2.7090 3.1662
C -2.2806 0.5530 -3.6227
O 3.0394 -4.2409 -0.0210
H 1.9643 0.8059 2.8915
H -0.1879 0.4736 -3.8423
H 1.0016 3.1543 -0.3518
C -0.1999 -2.8372 -0.3632
C -0.6901 0.6766 -1.7135
C 1.3738 -0.7172 -1.2716
O 1.0934 -5.0737 0.4381
C 1.1822 -2.9334 -0.4116
H -1.8002 1.7555 3.1441
H -1.6059 0.8403 -1.1377
C -0.0719 1.7715 0.8351
N 1.8205 -4.1776 0.0355
H 1.9771 0.1122 -1.6113
H -0.7825 -3.6703 -0.0039

C=C[C@H](O/C=C\P(C)C)c1ccc([N+](=O)[O-])cc1, C13H16NO3P

Rotational constants (GHz): 0.497, 0.264, 0.210

34
C=C[C@H](O/C=C\P(C)C)c1ccc([N+](=O)[O-])cc1 C13H16NO3P
C 3.3036 2.1269 0.7769
C -1.2947 -1.5703 1.6752
H -2.6374 3.2026 0.2652
H -0.7637 -1.1805 -2.1397
H 1.1233 1.1142 -3.2641
H -4.2109 2.8748 -0.6472
P 1.7470 1.1816 0.5383
C -2.5837 1.6317 -1.1344
O -0.5116 1.2606 -2.1562
H 2.6144 -0.5689 1.9761
O -1.2154 -4.0814 2.6820
H -3.1214 1.0509 -1.8746
C 0.8362 1.1588 -2.2214
H 4.1307 1.6948 0.2112
C -0.9058 -2.5622 -0.5075
N -1.0709 -4.0099 1.4704
C -1.1122 -0.1666 -0.2838
H -0.7527 -3.4495 -1.1009
H 2.7829 1.0038 -1.7047
C -1.3028 -0.3137 1.0903
C 1.7879 1.1039 -1.2773
H 3.2756 -0.7343 0.3349
H -0.6902 1.9262 -0.2029
H -1.4445 0.5639 1.7059
H 1.6085 -1.2377 0.6859
H -1.4316 -1.7059 2.7363
C -0.9177 -1.2944 -1.0765
H 3.1579 3.1589 0.4625
C -3.1759 2.6215 -0.4717
O -0.9088 -4.9691 0.7303
C 2.3801 -0.5028 0.9134
H 3.5606 2.1255 1.8359
C -1.1643 1.2214 -0.8881
C -1.0925 -2.6751 0.8604

C=C[C@H](O/C=C/S(C)(=O)=O)C(N)=O, C7H11NO4S

Rotational constants (GHz): 1.508, 0.320, 0.302

24
C=C[C@H](O/C=C/S(C)(=O)=O)C(N)=O C7H11NO4S
H 1.4231 -0.5939 1.1010
C 2.3267 1.1637 1.8319
C 1.2926 1.2400 -1.5509
H -3.4320 -2.3680 -2.3029
H 2.9714 0.3137 -0.6758
C 1.9541 0.6605 -0.5542
S -2.3480 -1.8679 -0.3188
O -2.1309 -3.2403 0.0275
H -2.6653 -0.7529 -2.3710
O 0.0791 0.9643 0.9822
H 0.0447 -1.4943 -0.3411
C -2.5401 -1.7895 -2.0727
C -0.8633 -1.0035 -0.0273
N 1.7625 2.1349 2.5744
H 1.7578 1.3685 -2.5164
H -1.6696 -2.2368 -2.5447
C -0.9382 0.1764 0.5959
C 1.4053 0.4656 0.8297
H 2.3335 2.6163 3.2439
O -3.4264 -1.1297 0.2726
H -1.8974 0.5984 0.8609
H 0.2816 1.6015 -1.4278
H 0.7885 2.3499 2.4820
O 3.4900 0.8233 1.9014

C=C[C@H](O/C=C\S(C)(=O)=O)C(N)=O, C7H11NO4S

Rotational constants (GHz): 1.280, 0.439, 0.385

24
C=C[C@H](O/C=C\S(C)(=O)=O)C(N)=O C7H11NO4S
C 1.3243 1.7357 1.9424
C 0.1506 0.2198 -1.5507
H -1.3086 -0.0587 -3.0520
H 3.0660 0.5554 1.8110
C 2.1086 0.8200 1.3827
H 2.4439 0.3418 -0.6684
C -2.7306 0.9739 -0.0025
O -1.9333 -1.4841 -0.0086
S -2.3975 -0.4845 -0.9349
O 0.4210 0.3248 -0.2393
O -3.5282 -0.7632 -1.7659
H 0.9774 0.3976 -2.2309
N 0.9208 -2.2196 0.4216
H 1.0602 -3.1975 0.6013
O 3.1590 -1.8234 0.5304
H 1.6319 2.2433 2.8439
H -1.8420 1.2294 0.5672
C 2.0129 -1.4404 0.3832
C -1.0794 -0.0484 -1.9989
C 1.7684 0.0536 0.1428
H -3.0163 1.7697 -0.6843
H -3.5549 0.7217 0.6613
H 0.3662 1.9961 1.5181
H -0.0204 -1.8630 0.3304

C=C[C@H](O/C=C/S(C)(=O)=O)C1CC1, C9H14O3S

Rotational constants (GHz): 1.414, 0.327, 0.301

27
C=C[C@H](O/C=C/S(C)(=O)=O)C1CC1 C9H14O3S
S -2.0522 -0.7598 -2.6124
O -3.1977 -1.4665 -2.1145
H -0.0579 0.0618 -1.5351
H 3.2158 -0.5148 1.4760
O -1.2391 -1.3334 -3.6446
H 1.6092 -2.4209 1.7689
O -0.7790 -0.4884 1.1134
C -1.4409 -0.6383 -0.0364
C 1.3680 2.0672 -0.1025
C -1.0141 -0.3616 -1.2766
C 0.5827 1.4802 0.7969
H 0.7591 0.1690 3.2254
H 1.3855 3.1404 -0.2206
H 1.1049 -0.5261 0.2587
H -2.4254 -1.0592 0.1167
C 1.1986 -0.3343 2.3751
C 0.5737 0.0047 1.0560
H -0.0702 2.0693 1.4313
H 2.0235 1.4869 -0.7400
C 1.7182 -1.7245 2.5872
C -2.6109 0.8107 -3.2003
H -3.2157 0.6052 -4.0807
H -3.2049 1.2875 -2.4267
C 2.6778 -0.5809 2.4106
H 1.6152 -2.1568 3.5698
H 3.2247 -0.2334 3.2726
H -1.7491 1.4159 -3.4682